# Electron affinities of radicals (computed, gas phase, 298.15 K, from a machine-learned potential, ±0.5 kcal/mol)

radical: anion; electron affinity (kcal/mol)
C#Cc1cccc(C[NH])n1: C#Cc1cccc(C[NH-])n1; 26.4
C[N]c1coc(NC(C)C)n1: C[N-]c1coc(NC(C)C)n1; 26.4
CC(=O)Nc1ccc(C[NH])nn1: CC(=O)Nc1ccc(C[NH-])nn1; 30.3
CNc1coc([N]C(C)C)n1: CNc1coc([N-]C(C)C)n1; 40.9
COC[C](C#N)CC(C)(C)C: COC[C-](C#N)CC(C)(C)C; 41.5
C#CC1C[C](C(N)=O)CCC1=O: C#CC1C[C-](C(N)=O)CCC1=O; 44.9
C#C[C](O)C(=O)OCF: C#C[C-](O)C(=O)OCF; 47.6
C=C[C](C=O)NC(=O)c1ccccc1: C=C[C-](C=O)NC(=O)c1ccccc1; 49.3
C#CC1CC(C(N)=O)C[CH]C1=O: C#CC1CC(C(N)=O)C[CH-]C1=O; 49.5
CC(C)([S])CC1CC1: CC(C)([S-])CC1CC1; 50.5
[CH2]C(=O)Nc1ccc(CN)nn1: [CH2-]C(=O)Nc1ccc(CN)nn1; 51.8
C#C[C]1CC(C(N)=O)CCC1=O: C#C[C-]1CC(C(N)=O)CCC1=O; 53.0
[CH2]S(=O)(=O)C1CCCCC1(C)S(=O)(=O)c1cccc(C(F)(F)F)c1: [CH2-]S(=O)(=O)C1CCCCC1(C)S(=O)(=O)c1cccc(C(F)(F)F)c1; 62.4
c1nnc2c(n1)[N]CC2: c1nnc2c(n1)[N-]CC2; 65.0
C#CC([O])C(=O)OCF: C#CC([O-])C(=O)OCF; 69.8
CC(=O)[N]c1ccc(CN)nn1: CC(=O)[N-]c1ccc(CN)nn1; 74.6
C#CC1CC(C([NH])=O)CCC1=O: C#CC1CC(C([NH-])=O)CCC1=O; 78.5
C=CC(C=O)[N]C(=O)c1ccccc1: C=CC(C=O)[N-]C(=O)c1ccccc1; 79.2
[C]#Cc1cccc(CN)n1: [C-]#Cc1cccc(CN)n1; 79.2
[C]#CC(O)C(=O)OCF: [C-]#CC(O)C(=O)OCF; 83.6
[C]#CC1CC(C(N)=O)CCC1=O: [C-]#CC1CC(C(N)=O)CCC1=O; 86.3